# Acidities (computed, gas phase, 298.15 K, machine-learned potential, ±0.4 kcal/mol)

## C#CC(F)(F)F

ion formed: atom; deprotonation enthalpy (kcal/mol)
- [C-]#CC(F)(F)F: C; 356.2

## C#CC(F)F

- [C-]#CC(F)F: C; 362.6